# Conformers of Cc1ccnc(NN)n1 (computed, isolated molecules, atoms numbered as in the SMILES, hydrogens last, machine-learned potential, ±0.004 eV)

conformer  shape                                energy above the lowest (eV)
1          N5-C6-N7-N8 -166°; C6-N7-N8-H16 35°  0.000
2          N5-C6-N7-N8 14°; C6-N7-N8-H16 34°    0.007
3          N5-C6-N7-N8 -166°; C6-N7-N8-H16 34°  0.018